Calculated effects of one substituent (gas phase, 298.15 K, from a machine-learned potential, ±2 kJ/mol):

**Bond dissociation enthalpy**

substituent	molecule	product	bond dissociation enthalpy (kJ/mol)
cyano	N#CC[N+](=O)[O-]	N#C[CH][N+](=O)[O-] + [H]	389
phenoxy	O=[N+]([O-])COc1ccccc1	O=[N+]([O-])[CH]Oc1ccccc1 + [H]	399
acetyl	CC(=O)C[N+](=O)[O-]	CC(=O)[CH][N+](=O)[O-] + [H]	401
benzyl	O=[N+]([O-])CCc1ccccc1	O=[N+]([O-])[CH]Cc1ccccc1 + [H]	406
methoxymethyl	COCC[N+](=O)[O-]	COC[CH][N+](=O)[O-] + [H]	420

**Deprotonation enthalpy**

substituent	molecule	product	deprotonation enthalpy (kJ/mol)
cyanomethyl	CS(=O)(=O)COC(=O)OCCC#N	CS(=O)(=O)[CH-]OC(=O)OCCC#N	1482
isopropenyl	C=C(C)COC(=O)OCS(C)(=O)=O	C=C(C)COC(=O)O[CH-]S(C)(=O)=O	1508
methyl	CCOC(=O)OCS(C)(=O)=O	CCOC(=O)O[CH-]S(C)(=O)=O	1513
H	COC(=O)OCS(C)(=O)=O	COC(=O)O[CH-]S(C)(=O)=O	1515
cyclobutyl	CS(=O)(=O)COC(=O)OCC1CCC1	CS(=O)(=O)[CH-]OC(=O)OCC1CCC1	1515

**Proton affinity**

substituent	molecule	product	proton affinity (kJ/mol)
ethynyl	C#CC1CC(=O)N(OC(C)=O)C1	C#CC1CC(=[OH+])N(OC(C)=O)C1	879
mercapto	CC(=O)ON1CC(S)CC1=O	CC(=O)ON1CC(S)CC1=[OH+]	882
benzyl	CC(=O)ON1CC(Cc2ccccc2)CC1=O	CC(=O)ON1CC(Cc2ccccc2)CC1=[OH+]	900
dimethylamino	CC(=O)ON1CC(N(C)C)CC1=O	CC(=O)ON1CC(N(C)C)CC1=[OH+]	900
tert-butyl	CC(=O)ON1CC(C(C)(C)C)CC1=O	CC(=O)ON1CC(C(C)(C)C)CC1=[OH+]	904